# Proton affinities of NN=C[N+](=O)[O-], calculated (isolated molecules, 298.15 K, from a machine-learned potential, ±0.4 kcal/mol)

| ion formed | atom | proton affinity (kcal/mol) |
| --- | --- | --- |
| [NH3+]N=C[N+](=O)[O-] | N | 185.7 |
| N[NH+]=C[N+](=O)[O-] | N | 183.5 |